## Reaction energies, calculated (isolated molecules, 298.15 K, ±0.7 kcal/mol)

| reaction | heat of reaction (kcal/mol) | ΔG (kcal/mol) |
| --- | --- | --- |
| COc1cnccc1N + O[N+](=O)[O-] -> COc1cnc([N+](=O)[O-])cc1N + O | -30.6 | -29.3 |
| COc1cnccc1N + ClCl -> Nc1ccncc1OCCl + Cl | -29.4 | -28.8 |